**Enthalpies of isomers of C11H20N2O (calculated, isolated molecules, 298.15 K, from a machine-learned potential, ±0.2 kcal/mol)**

{"isomer": "CC(=O)N[C@@H]1CC[C@]2(C)CCCN[C@H]12", "enthalpy_above_the_lowest_of_these_kcal_per_mol": 0.0}
{"isomer": "CC(=O)N[C@@H]1CC[C@@]2(C)CCCN[C@H]12", "enthalpy_above_the_lowest_of_these_kcal_per_mol": 3.0}
{"isomer": "CC(=O)N[C@@H]1CC[C@]2(C)CCCN[C@@H]12", "enthalpy_above_the_lowest_of_these_kcal_per_mol": 2.3}
{"isomer": "CC(=O)N[C@@H]1CC[C@@]2(C)CCCN[C@@H]12", "enthalpy_above_the_lowest_of_these_kcal_per_mol": 0.2}